Conformers of FC(F)c1ccccc1OC(F)(F)F (calculated, gas phase, atoms numbered as in the SMILES, hydrogens last, from a machine-learned potential, ±0.1 kcal/mol)

| conformer | shape | relative energy (kcal/mol) |
| --- | --- | --- |
| 1 | F1-C2-C4-C5 101°; C8-C9-O10-C11 -6°; C9-O10-C11-F12 -177° | 0.00 |
| 2 | F1-C2-C4-C5 104°; C8-C9-O10-C11 -43°; C9-O10-C11-F12 76° | 0.06 |
| 3 | F1-C2-C4-C5 117°; C8-C9-O10-C11 68°; C9-O10-C11-F12 48° | 1.37 |